# Reaction thermochemistry (calculated, isolated molecules, 298.15 K, ±0.6 kcal/mol)

| reaction | type | ΔH (kcal/mol) |
| --- | --- | --- |
| FC1CCN(C2CC2)C1 + [H][H] (hydrogen) → CC(C)N1CCC(F)C1 | opening of the three-membered ring with hydrogen | -37.2 |
| FC1CCN(C2CC2)C1 + ClCl (chlorine) → FC1CCN(C2CC2)C1Cl + Cl (hydrogen chloride) | chlorination of a saturated carbon | -35.9 |
| FC1CCN(C2CC2)C1 + ClCl (chlorine) → FC1(Cl)CCN(C2CC2)C1 + Cl (hydrogen chloride) | chlorination of a saturated carbon | -31.4 |
| FC1CCN(C2CC2)C1 + [H][H] (hydrogen) → CCCN1CCC(F)C1 | opening of the three-membered ring with hydrogen | -35.0 |